Bond dissociation enthalpies (calculated, isolated molecules, 298.15 K, from a machine-learned potential, ±0.5 kcal/mol):

COc1noc(Br)n1

{"bond": "C-O", "radicals_formed": "[CH3] + [O]c1noc(Br)n1", "bond_dissociation_enthalpy_kcal_per_mol": 72.5}
{"bond": "C-Br", "radicals_formed": "COc1n[c]on1 + [Br]", "bond_dissociation_enthalpy_kcal_per_mol": 83.8}
{"bond": "C-H", "radicals_formed": "[CH2]Oc1noc(Br)n1 + [H]", "bond_dissociation_enthalpy_kcal_per_mol": 100.5}
{"bond": "C-O", "radicals_formed": "C[O] + Brc1n[c]no1", "bond_dissociation_enthalpy_kcal_per_mol": 112.0}

COc1noc(C)n1

{"bond": "C-O", "radicals_formed": "[CH3] + Cc1nc([O])no1", "bond_dissociation_enthalpy_kcal_per_mol": 70.9}
{"bond": "C-H", "radicals_formed": "[CH2]c1nc(OC)no1 + [H]", "bond_dissociation_enthalpy_kcal_per_mol": 93.6}
{"bond": "C-H", "radicals_formed": "[CH2]Oc1noc(C)n1 + [H]", "bond_dissociation_enthalpy_kcal_per_mol": 100.1}
{"bond": "C-O", "radicals_formed": "C[O] + Cc1n[c]no1", "bond_dissociation_enthalpy_kcal_per_mol": 111.3}
{"bond": "C-C", "radicals_formed": "COc1n[c]on1 + [CH3]", "bond_dissociation_enthalpy_kcal_per_mol": 114.6}